Torsional profiles, computed (isolated molecules, the rest relaxed at each angle, atoms numbered as in the SMILES, hydrogens last, from a machine-learned potential, ±0.4 kJ/mol)

C=C(C)N1C[C@@H]1c1ccccc1:

C5-C6-C7-C8 angle (degrees),relative energy (kJ/mol)
0,8
30,9
60,7
90,3
120,0
150,2
180,8
210,9
240,7
270,3
300,0
330,2

C=C=CCC(F)(F)F:

C3-C4-C5-F6 angle (degrees),relative energy (kJ/mol)
0,16
30,7
60,0
90,7
120,16
150,7
180,0
210,7
240,16
270,7
300,0
330,7